Conformers, calculated (gas phase, atoms numbered as in the SMILES, hydrogens last, from a machine-learned potential, ±0.004 eV)

C=C[C@@H](CC(C)=O)S/C=C/[S@](C)=O:

conformer: shape | relative energy (eV)
1: C1-C2-C3-C4 -9°; C2-C3-C4-C5 -172°; C3-C4-C5-C6 -129°; C2-C3-S8-C9 -64°; C3-S8-C9-C10 -163° | 0.000
2: C1-C2-C3-C4 -12°; C2-C3-C4-C5 -70°; C3-C4-C5-C6 158°; C2-C3-S8-C9 -64°; C3-S8-C9-C10 -162° | 0.021
3: C1-C2-C3-C4 121°; C2-C3-C4-C5 -74°; C3-C4-C5-C6 160°; C2-C3-S8-C9 61°; C3-S8-C9-C10 -179° | 0.027
4: C1-C2-C3-C4 110°; C2-C3-C4-C5 -74°; C3-C4-C5-C6 160°; C2-C3-S8-C9 -67°; C3-S8-C9-C10 179° | 0.058
5: C1-C2-C3-C4 118°; C2-C3-C4-C5 -166°; C3-C4-C5-C6 -155°; C2-C3-S8-C9 -63°; C3-S8-C9-C10 -178° | 0.059

C=C[C@@H](CC(C)=O)S/C=C\[S@@](C)=O:

1: C1-C2-C3-C4 124°; C2-C3-C4-C5 -160°; C3-C4-C5-C6 -154°; C2-C3-S8-C9 175°; C3-S8-C9-C10 128° | 0.000
2: C1-C2-C3-C4 -8°; C2-C3-C4-C5 -170°; C3-C4-C5-C6 -128°; C2-C3-S8-C9 154°; C3-S8-C9-C10 150° | 0.015
3: C1-C2-C3-C4 -7°; C2-C3-C4-C5 -169°; C3-C4-C5-C6 -148°; C2-C3-S8-C9 -59°; C3-S8-C9-C10 -165° | 0.028
4: C1-C2-C3-C4 113°; C2-C3-C4-C5 -75°; C3-C4-C5-C6 157°; C2-C3-S8-C9 173°; C3-S8-C9-C10 156° | 0.052
5: C1-C2-C3-C4 -9°; C2-C3-C4-C5 -71°; C3-C4-C5-C6 158°; C2-C3-S8-C9 -60°; C3-S8-C9-C10 -174° | 0.055